Calculated proton affinities (isolated molecules, 298.15 K, from a machine-learned potential, ±2 kJ/mol)

COC(CS(C)=O)OC:

{"ion_formed": "COC(CS(C)=[OH+])OC", "atom": "O", "proton_affinity_kj_per_mol": 929}

COC(C[N+](=O)[O-])(OC)N(C)C:

{"ion_formed": "COC(C[N+](=O)[O-])(OC)[NH+](C)C", "atom": "N", "proton_affinity_kj_per_mol": 940}

COC(C[N+](=O)[O-])OC:

{"ion_formed": "COC(C[N+](=O)[O-])[OH+]C", "atom": "O", "proton_affinity_kj_per_mol": 818}

COC(C[SiH3])(CC(C)=O)OC:

{"ion_formed": "COC(C[SiH3])(CC(C)=O)[OH+]C", "atom": "O", "proton_affinity_kj_per_mol": 891}
{"ion_formed": "COC(C[SiH3])(CC(C)=[OH+])OC", "atom": "O", "proton_affinity_kj_per_mol": 891}

COC(C[Si](C)(C)C)(OC)N(C)C:

{"ion_formed": "COC(C[Si](C)(C)C)(OC)[NH+](C)C", "atom": "N", "proton_affinity_kj_per_mol": 985}